Conformers, calculated (gas phase, atoms numbered as in the SMILES, hydrogens last, ±0.4 kJ/mol):

N#C[C@@H]1CC(=O)N(C(F)(F)F)C1

conformer: shape, ΔE (kJ/mol)
- 1: C5-N7-C8-F9 177°, 0.00
- 2: C5-N7-C8-F9 -176°, 2.93

FCCSCCCl

- 1: F1-C2-C3-S4 -177°; C2-C3-S4-C5 82°; C3-S4-C5-C6 82°; S4-C5-C6-Cl7 -180°, 0.00
- 2: F1-C2-C3-S4 -71°; C2-C3-S4-C5 75°; C3-S4-C5-C6 -101°; S4-C5-C6-Cl7 -177°, 0.15
- 3: F1-C2-C3-S4 69°; C2-C3-S4-C5 -69°; C3-S4-C5-C6 -49°; S4-C5-C6-Cl7 -57°, 3.30
- 4: F1-C2-C3-S4 66°; C2-C3-S4-C5 -83°; C3-S4-C5-C6 -98°; S4-C5-C6-Cl7 69°, 3.49
- 5: F1-C2-C3-S4 -179°; C2-C3-S4-C5 -173°; C3-S4-C5-C6 -75°; S4-C5-C6-Cl7 -180°, 4.41

C=C(C)C1=C[C@@H](CF)C1

- 1: C1-C2-C4-C5 179°; C5-C6-C7-F8 171°, 0.00
- 2: C1-C2-C4-C5 179°; C5-C6-C7-F8 51°, 2.90
- 3: C1-C2-C4-C5 -1°; C5-C6-C7-F8 170°, 12.93
- 4: C1-C2-C4-C5 1°; C5-C6-C7-F8 51°, 16.01